Relaxed molecules, computed positions (Å). Atoms in no particular order

19
C7H9NO2
H -0.997 -0.024 -1.126
H 3.036 -3.330 -0.976
H -0.537 2.808 0.421
H 3.981 -1.841 -0.909
C 3.097 -2.307 -1.339
C 0.897 -0.946 -0.695
C -1.079 1.982 0.876
C 1.894 -1.562 -0.982
O -3.154 0.814 0.357
H -0.394 -1.227 1.468
O -2.914 2.908 -0.329
C -2.456 1.948 0.227
H -1.239 2.238 1.926
H 0.715 0.800 1.306
C -0.291 -0.220 -0.329
C -0.245 0.726 0.813
H 3.217 -2.336 -2.420
N -0.952 -0.555 0.958
H -2.576 0.122 0.750

Bonds of each atom but hydrogen, with their lengths:
C5: H2 1.087, H4 1.088, C8 1.459, H17 1.088
C6: C8 1.207, C15 1.440
C7: H3 1.088, C12 1.523, H13 1.093, C16 1.509
C8: C5 1.459, C6 1.207
O9: C12 1.338, H19 0.984
O11: C12 1.200
C12: C7 1.523, O9 1.338, O11 1.200
C15: H1 1.083, C6 1.440, C16 1.484, N18 1.485
C16: C7 1.509, H14 1.082, C15 1.484, N18 1.470
N18: H10 1.011, C15 1.485, C16 1.470

Double bond: O11=C12
Triple bond: C6#C8

SMILES: CC#C[C@H]1N[C@@H]1CC(=O)O

Atoms in the order of the SMILES: C5, C8, C6, C15, N18, C16, C7, C12, O11, O9

31
C13H13F3O2
F 1.780 1.468 -4.539
H 0.276 1.052 2.389
C -0.845 -0.179 1.049
O -1.265 -1.499 0.857
H -3.616 1.401 0.320
F 3.437 0.364 -3.729
C 0.611 -0.801 -0.937
C 0.286 1.524 -0.407
O -1.936 0.702 1.179
C 1.055 -0.894 2.500
C 1.977 -1.663 2.603
C 0.028 0.179 -0.141
H -0.172 2.284 0.211
C -2.855 0.661 0.096
H -2.435 -2.979 1.553
F 3.174 2.441 -3.223
C -0.071 0.020 2.364
H 1.302 2.930 -1.669
C 1.434 -0.441 -1.998
H 1.888 -1.202 -2.616
H -0.767 -0.103 3.194
H 0.417 -1.840 -0.724
C 2.523 1.292 -3.435
H -1.339 -2.305 2.772
C -1.996 -2.064 1.935
H -2.369 0.912 -0.848
H -2.788 -1.393 2.271
C 1.680 0.900 -2.259
H -3.313 -0.323 0.006
C 1.106 1.888 -1.464
H 2.796 -2.332 2.694

Bonds of each atom but hydrogen, with their lengths:
F1: C23 1.342
C3: O4 1.398, O9 1.408, C12 1.519, C17 1.539
O4: C3 1.398, C25 1.420
F6: C23 1.335
C7: C12 1.391, C19 1.390, H22 1.078
C8: C12 1.395, H13 1.081, C30 1.386
O9: C3 1.408, C14 1.421
C10: C11 1.205, C17 1.457
C11: C10 1.205, H31 1.061
C12: C3 1.519, C7 1.391, C8 1.395
C14: H5 1.085, O9 1.421, H26 1.091, H29 1.089
F16: C23 1.338
C17: H2 1.089, C3 1.539, C10 1.457, H21 1.090
C19: C7 1.390, H20 1.080, C28 1.388
C23: F1 1.342, F6 1.335, F16 1.338, C28 1.499
C25: O4 1.420, H15 1.084, H24 1.091, H27 1.091
C28: C19 1.388, C23 1.499, C30 1.392
C30: C8 1.386, H18 1.080, C28 1.392

Triple bond: C10#C11
Aromatic bonds: C7:C12, C7:C19, C8:C12, C8:C30, C19:C28, C28:C30

SMILES: C#CCC(OC)(OC)c1ccc(C(F)(F)F)cc1

Atoms in the order of the SMILES: C11, C10, C17, C3, O4, C25, O9, C14, C12, C8, C30, C28, C23, F1, F6, F16, C19, C7